## Bond dissociation enthalpy by substituent, calculated (isolated molecules, 298.15 K, ±0.02 eV)

| substituent | molecule | product | bond dissociation enthalpy (eV) |
| --- | --- | --- | --- |
| isopropyl | COC1CCN(C(C)C)C1 | CO[C]1CCN(C(C)C)C1 + [H] | 4.107 |
| ethyl | CCN1CCC(OC)C1 | CCN1CC[C](OC)C1 + [H] | 4.111 |
| tert-butyl | COC1CCN(C(C)(C)C)C1 | CO[C]1CCN(C(C)(C)C)C1 + [H] | 4.112 |
| benzyl | COC1CCN(Cc2ccccc2)C1 | CO[C]1CCN(Cc2ccccc2)C1 + [H] | 4.124 |
| vinyl | C=CN1CCC(OC)C1 | C=CN1CC[C](OC)C1 + [H] | 4.126 |
| methoxy | COC1CCN(OC)C1 | CO[C]1CCN(OC)C1 + [H] | 4.139 |
| carboxy | COC1CCN(C(=O)O)C1 | CO[C]1CCN(C(=O)O)C1 + [H] | 4.176 |
| methylsulfonyl | COC1CCN(S(C)(=O)=O)C1 | CO[C]1CCN(S(C)(=O)=O)C1 + [H] | 4.200 |

| substituent | molecule | product | bond dissociation enthalpy (eV) |
| --- | --- | --- | --- |
| methylthio | CSC(Br)NC(=O)c1ccccc1 | CSC(Br)N[C]=O + [c]1ccccc1 | 4.447 |
| isopropyl | CC(C)C(Br)NC(=O)c1ccccc1 | CC(C)C(Br)N[C]=O + [c]1ccccc1 | 4.448 |
| ethynyl | C#CC(Br)NC(=O)c1ccccc1 | C#CC(Br)N[C]=O + [c]1ccccc1 | 4.468 |
| hydroxymethyl | O=C(NC(Br)CO)c1ccccc1 | O=[C]NC(Br)CO + [c]1ccccc1 | 4.471 |
| chloro | O=C(NC(Cl)Br)c1ccccc1 | O=[C]NC(Cl)Br + [c]1ccccc1 | 4.477 |
| methoxycarbonyl | COC(=O)C(Br)NC(=O)c1ccccc1 | COC(=O)C(Br)N[C]=O + [c]1ccccc1 | 4.485 |
| hydroxy | O=C(NC(O)Br)c1ccccc1 | O=[C]NC(O)Br + [c]1ccccc1 | 4.514 |
| cyano | N#CC(Br)NC(=O)c1ccccc1 | N#CC(Br)N[C]=O + [c]1ccccc1 | 4.521 |

| substituent | molecule | product | bond dissociation enthalpy (eV) |
| --- | --- | --- | --- |
| formyl | COC(O)(O)CC=O | CO[C](O)CC=O + [OH] | 4.433 |
| H | COC(C)(O)O | CO[C](C)O + [OH] | 4.466 |
| 4-cyanophenyl | COC(O)(O)Cc1ccc(C#N)cc1 | CO[C](O)Cc1ccc(C#N)cc1 + [OH] | 4.500 |
| acetamido | COC(O)(O)CNC(C)=O | CO[C](O)CNC(C)=O + [OH] | 4.501 |
| ethynyl | C#CCC(O)(O)OC | C#CC[C](O)OC + [OH] | 4.540 |
| propynyl | CC#CCC(O)(O)OC | CC#CC[C](O)OC + [OH] | 4.541 |